# Electron affinities of radicals (calculated, isolated molecules, 298.15 K, from a machine-learned potential, ±1.9 kJ/mol)

radical	anion	electron affinity (kJ/mol)
[NH]CC1OC1C1CO1	[NH-]CC1OC1C1CO1	112.4
[O]C(=O)C1OC1C(F)F	O=C([O-])C1OC1C(F)F	402.3
O=C(O)[C]1OC1C(F)F	O=C(O)[C-]1OC1C(F)F	221.5
[O]C(=O)CC1OC1Br	O=C([O-])CC1OC1Br	374.7
[O]C(=O)CC1OC1Cl	O=C([O-])CC1OC1Cl	373.1